# Computed conformers (isolated molecules, atoms numbered as in the SMILES, hydrogens last, ±0.1 kcal/mol)

## COCOC(=N)C[N+](=O)[O-]

| conformer | shape | energy above the lowest (kcal/mol) |
| --- | --- | --- |
| 1 | C1-O2-C3-O4 73°; O2-C3-O4-C5 177°; C3-O4-C5-N6 3°; O4-C5-C7-N8 -156°; C5-C7-N8-O9 -68°; hydrogen bond N6-H···O9 2.22 Å | 0.00 |
| 2 | C1-O2-C3-O4 68°; O2-C3-O4-C5 72°; C3-O4-C5-N6 -17°; O4-C5-C7-N8 -61°; C5-C7-N8-O9 151°; hydrogen bond N6-H···O2 2.29 Å | 0.00 |
| 3 | C1-O2-C3-O4 -71°; O2-C3-O4-C5 179°; C3-O4-C5-N6 3°; O4-C5-C7-N8 -160°; C5-C7-N8-O9 -67°; hydrogen bond N6-H···O9 2.23 Å | 0.12 |
| 4 | C1-O2-C3-O4 71°; O2-C3-O4-C5 -179°; C3-O4-C5-N6 -3°; O4-C5-C7-N8 -86°; C5-C7-N8-O9 -78° | 1.30 |

## C1C[C@H]2CCC[C@]23CSCO[C@H]3C1

| conformer | shape | energy above the lowest (kcal/mol) |
| --- | --- | --- |
| 1 | C4 on C3 equatorial; C6 on C7 axial; C8 on C7 equatorial; O11 on C12 equatorial; C6 on C7 axial; C3 on C7 equatorial; C13 on C12 equatorial | 0.00 |
| 2 | differs in other angles | 5.81 |

## C1C[C@H]2CCC[C@]23CSCO[C@@H]3C1

| conformer | shape | energy above the lowest (kcal/mol) |
| --- | --- | --- |
| 1 | differs in other angles | 0.00 |
| 2 | differs in other angles | 1.85 |
| 3 | differs in other angles | 2.78 |
| 4 | differs in other angles | 5.09 |

## C1C[C@H]2CCC[C@@]23CSCO[C@H]3C1

| conformer | shape | energy above the lowest (kcal/mol) |
| --- | --- | --- |
| 1 | C4 on C3 equatorial; C6 on C7 equatorial; C8 on C7 axial; O11 on C12 equatorial; C6 on C7 axial; C3 on C7 equatorial; C13 on C12 axial | 0.00 |
| 2 | differs in other angles | 3.83 |
| 3 | differs in other angles | 5.31 |

## C1C[C@H]2CCC[C@@]23CSCO[C@@H]3C1

| conformer | shape | energy above the lowest (kcal/mol) |
| --- | --- | --- |
| 1 | differs in other angles | 0.00 |
| 2 | differs in other angles | 2.29 |

## NCc1coc(Cc2ccccc2)n1

| conformer | shape | energy above the lowest (kcal/mol) |
| --- | --- | --- |
| 1 | H15-N1-C2-C3 -56°; N1-C2-C3-C4 -120°; O5-C6-C7-C8 -79°; C6-C7-C8-C9 -60° | 0.00 |
| 2 | H15-N1-C2-C3 57°; N1-C2-C3-C4 119°; O5-C6-C7-C8 75°; C6-C7-C8-C9 80° | 0.10 |
| 3 | H15-N1-C2-C3 -58°; N1-C2-C3-C4 117°; O5-C6-C7-C8 -80°; C6-C7-C8-C9 -88° | 0.14 |
| 4 | H15-N1-C2-C3 -172°; N1-C2-C3-C4 11°; O5-C6-C7-C8 70°; C6-C7-C8-C9 66° | 0.58 |
| 5 | H15-N1-C2-C3 -55°; N1-C2-C3-C4 -117°; O5-C6-C7-C8 74°; C6-C7-C8-C9 -105° | 0.94 |